Distorted molecules: computed positions (Å) and forces (eV/Å, ±0.009); atoms in the order of the SMILES, hydrogens last

**O=[N+]([O-])N[C@H]1CCCO1**

Energy above the relaxed shape: 0.454 eV

Positions:
O1 -1.717 2.068 -2.520
N2 -1.027 1.189 -2.131
O3 -0.333 0.405 -2.882
N4 -0.875 0.971 -0.787
C5 -0.556 -0.423 -0.374
C6 0.985 -0.594 -0.215
C7 1.189 -0.046 1.156
C8 0.009 -0.572 1.894
O9 -1.046 -0.602 0.897
H10 -1.677 1.311 -0.337
H11 -0.977 -1.109 -1.056
H12 1.532 -0.059 -0.991
H13 1.233 -1.654 -0.307
H14 2.197 -0.430 1.602
H15 1.211 1.076 1.186
H16 -0.350 0.085 2.739
H17 0.130 -1.560 2.235

Forces:
O1 -1.138 1.432 -0.203
N2 2.875 -3.337 -1.605
O3 -1.455 1.617 1.647
N4 0.721 -0.572 -0.386
C5 2.287 0.698 0.333
C6 -0.712 0.231 -1.446
C7 2.851 0.416 1.415
C8 -1.376 1.761 0.508
O9 -0.913 0.041 0.680
H10 -1.217 0.629 0.799
H11 -0.622 -0.694 -0.777
H12 -0.131 -0.052 0.033
H13 -0.056 0.075 0.228
H14 -1.793 0.785 -0.627
H15 -0.020 -1.056 -0.219
H16 0.445 -0.761 -0.897
H17 0.253 -1.211 0.516

**CO[P@](=O)(O)OCc1ccc(N)cc1**

Energy above the relaxed shape: 0.439 eV

Positions:
C1 0.786 4.372 1.209
O2 1.337 3.335 0.397
P3 0.883 1.860 0.690
O4 0.986 1.378 2.040
O5 1.724 1.102 -0.409
O6 -0.628 1.883 0.125
C7 -1.515 0.774 0.551
C8 -1.015 -0.532 0.002
C9 -0.238 -1.394 0.749
C10 0.283 -2.579 0.274
C11 0.000 -2.939 -1.047
N12 0.543 -4.069 -1.628
C13 -0.753 -2.023 -1.864
C14 -1.275 -0.877 -1.293
H15 1.365 5.301 0.939
H16 -0.261 4.473 1.063
H17 0.993 4.124 2.259
H18 1.708 0.183 -0.265
H19 -1.512 0.790 1.619
H20 -2.416 1.031 0.153
H21 -0.037 -1.124 1.819
H22 0.882 -3.209 0.862
H23 0.058 -4.422 -2.462
H24 0.766 -4.796 -0.946
H25 -0.976 -2.327 -2.862
H26 -1.878 -0.260 -1.955

Forces:
C1 1.951 0.694 0.579
O2 -0.015 -0.480 -0.313
P3 -1.112 0.852 -1.953
O4 0.146 -0.560 1.358
O5 0.157 1.926 -0.075
O6 0.317 -0.411 0.524
C7 3.323 -0.269 0.177
C8 -0.283 0.625 0.808
C9 0.443 0.385 2.532
C10 -0.829 0.379 -1.514
C11 -0.439 1.369 -1.103
N12 -0.106 -0.961 -0.020
C13 0.629 -1.309 1.766
C14 -0.292 -0.297 -2.063
H15 -0.895 -0.965 0.263
H16 -0.801 0.173 -0.321
H17 -0.155 0.221 -0.220
H18 0.011 -1.831 0.241
H19 -0.195 -0.138 0.669
H20 -2.525 0.656 -0.964
H21 -0.130 -0.209 -1.154
H22 0.625 -0.657 0.842
H23 0.402 0.255 0.838
H24 -0.139 0.281 -0.652
H25 -0.119 0.089 -0.559
H26 0.032 0.180 0.316